# Enthalpies of isomers (computed, isolated molecules, 298.15 K, machine-learned potential, ±1.4 kJ/mol)

## C15H23N5OS3

{"isomer": "CSc1nnnn1C(=O)N[C@@H]1SCC[C@@H]2[C@H]1CC[C@@H]1CCCS[C@@H]12", "relative_enthalpy_kj_per_mol": 20}
{"isomer": "CSc1nnnn1C(=O)N[C@@H]1SCC[C@H]2[C@@H]1CC[C@@H]1CCCS[C@@H]12", "relative_enthalpy_kj_per_mol": 9}
{"isomer": "CSc1nnnn1C(=O)N[C@@H]1SCC[C@@H]2[C@H]1CC[C@H]1CCCS[C@H]12", "relative_enthalpy_kj_per_mol": 3}
{"isomer": "CSc1nnnn1C(=O)N[C@@H]1SCC[C@@H]2[C@@H]1CC[C@H]1CCCS[C@H]12", "relative_enthalpy_kj_per_mol": 0}

## C11H11NO

{"isomer": "C=Cc1cccc2cc(OC)[nH]c12", "relative_enthalpy_kj_per_mol": 139}
{"isomer": "C=Cc1cc2cccc(OC)c2[nH]1", "relative_enthalpy_kj_per_mol": 132}
{"isomer": "Oc1cc2cccc(C3CC3)c2[nH]1", "relative_enthalpy_kj_per_mol": 130}
{"isomer": "Oc1cccc2cc(C3CC3)[nH]c12", "relative_enthalpy_kj_per_mol": 125}
{"isomer": "CCc1cccc2cc(C=O)[nH]c12", "relative_enthalpy_kj_per_mol": 40}
{"isomer": "CCc1cc2cccc(C=O)c2[nH]1", "relative_enthalpy_kj_per_mol": 27}
{"isomer": "CC(=O)c1cc2cccc(C)c2[nH]1", "relative_enthalpy_kj_per_mol": 9}
{"isomer": "CC(=O)c1cccc2cc(C)[nH]c12", "relative_enthalpy_kj_per_mol": 0}

## C13H25N3O3S2

{"isomer": "CS[C@@]12C[C@H](OCS(N)(=O)=O)[C@@H]3[C@@H](CN)CC[C@@]31CCN2", "relative_enthalpy_kj_per_mol": 13}
{"isomer": "CS[C@@]12C[C@@H](OCS(N)(=O)=O)[C@@H]3[C@H](CN)CC[C@@]31CCN2", "relative_enthalpy_kj_per_mol": 7}
{"isomer": "CS[C@@]12C[C@@H](OCS(N)(=O)=O)[C@@H]3[C@@H](CN)CC[C@@]31CCN2", "relative_enthalpy_kj_per_mol": 0}